Proton affinities, computed (gas phase, 298.15 K, ±1.9 kJ/mol)

NC(O)CF

| ion formed | atom | proton affinity (kJ/mol) |
| --- | --- | --- |
| [NH3+]C(O)CF | N | 875 |

NC(O)COC(F)(F)F

| ion formed | atom | proton affinity (kJ/mol) |
| --- | --- | --- |
| [NH3+]C(O)COC(F)(F)F | N | 870 |

NC(O)CS

| ion formed | atom | proton affinity (kJ/mol) |
| --- | --- | --- |
| [NH3+]C(O)CS | N | 896 |
| NC(O)C[SH2+] | S | 803 |

NC(O)Cc1ccc(C(F)(F)F)cc1

| ion formed | atom | proton affinity (kJ/mol) |
| --- | --- | --- |
| [NH3+]C(O)Cc1ccc(C(F)(F)F)cc1 | N | 897 |

NC(O)Cc1ccc(Cl)cc1

| ion formed | atom | proton affinity (kJ/mol) |
| --- | --- | --- |
| [NH3+]C(O)Cc1ccc(Cl)cc1 | N | 904 |

NCC(N)(O)CF

| ion formed | atom | proton affinity (kJ/mol) |
| --- | --- | --- |
| NC(O)(C[NH3+])CF | N | 930 |
| NCC([NH3+])(O)CF | N | 922 |